**Tautomeric equilibria, computed (gas phase, 298.15 K, machine-learned potential, ±1.4 kJ/mol)**

tautomer A  tautomer B  ΔH (A to B) (kJ/mol)  ΔG (A to B) (kJ/mol)  B at equilibrium (%)
OB(O)CC=CS  OB(O)CCC=S  9.7                   13.5                  <1